Acidities, calculated (isolated molecules, 298.15 K, from a machine-learned potential, ±2 kJ/mol)

CCOC(=O)c1cccc(C(C)=O)c1:

{"ion_formed": "[CH2-]C(=O)c1cccc(C(=O)OCC)c1", "atom": "C", "deprotonation_enthalpy_kj_per_mol": 1501}

CCOC(=O)c1cccc(CN)c1:

{"ion_formed": "CCOC(=O)c1cccc(C[NH-])c1", "atom": "N", "deprotonation_enthalpy_kj_per_mol": 1618}

CCOC(=O)c1cccc(OC(C)=O)c1:

{"ion_formed": "[CH2-]C(=O)Oc1cccc(C(=O)OCC)c1", "atom": "C", "deprotonation_enthalpy_kj_per_mol": 1500}

CCc1cccc(C(=O)OCC#N)c1:

{"ion_formed": "CCc1cccc(C(=O)O[CH-]C#N)c1", "atom": "C", "deprotonation_enthalpy_kj_per_mol": 1513}

CCc1cccc(C(=O)OCC(=O)OC)c1:

{"ion_formed": "CCc1cccc(C(=O)O[CH-]C(=O)OC)c1", "atom": "C", "deprotonation_enthalpy_kj_per_mol": 1517}